Calculated reaction energies (gas phase, 298.15 K, machine-learned potential, ±0.6 kcal/mol)

{"reaction": "C=C(C)C1C2C(CO)C12 + hydrogen, [H][H] -> C=C(C)C1CC(CO)C1", "type": "opening of the three-membered ring with hydrogen", "reaction_enthalpy_kcal_per_mol": -49.3}
{"reaction": "C=CC1C2CC12 + water, O -> OCCC1C2CC12", "type": "addition of water to the C=C bond", "reaction_enthalpy_kcal_per_mol": -8.4}
{"reaction": "CC(=O)NC1C2C(C)C12 + hydrogen, [H][H] -> CC(=O)NCC1CC1C", "type": "opening of the four-membered ring with hydrogen", "reaction_enthalpy_kcal_per_mol": -47.4}
{"reaction": "CC(C)C1C2CC21 + chlorine, ClCl -> CC(CCl)C1C2CC21 + hydrogen chloride, Cl", "type": "chlorination of a saturated carbon", "reaction_enthalpy_kcal_per_mol": -28.8}
{"reaction": "CC1C2C(C=O)C12 + hydrogen, [H][H] -> CC1CC(C=O)C1", "type": "opening of the three-membered ring with hydrogen", "reaction_enthalpy_kcal_per_mol": -47.8}